Molecules relaxed and distorted, calculated positions (Å). Atoms in the order of the SMILES, hydrogens last

CN(C)[C@H]1N[C@H]1[C@@H]1CO1:

45.0 kcal/mol higher:
atom x y z
C1 1.350 1.483 -0.364
N2 -0.056 1.232 -0.093
C3 -0.453 2.524 0.191
C4 -0.192 0.269 0.945
N5 -1.461 -0.451 0.966
C6 -0.221 -1.169 0.608
C7 -0.134 -1.607 -0.806
C8 0.072 -3.013 -1.142
O9 1.158 -2.083 -1.208
H10 1.436 2.183 -1.194
H11 1.839 0.551 -0.640
H12 1.874 1.913 0.504
H13 -0.354 2.943 1.139
H14 -0.703 3.151 -0.589
H15 -1.813 2.216 0.423
H16 0.234 0.541 1.916
H17 -1.722 -0.668 1.920
H18 0.200 -1.858 1.330
H19 -0.622 -0.956 -1.518
H20 0.148 -3.742 -0.344
H21 -0.264 -3.389 -2.100

Relaxed:
atom x y z
C1 1.350 1.483 -0.364
N2 -0.056 1.232 -0.093
C3 -0.767 2.452 0.244
C4 -0.192 0.269 0.945
N5 -1.461 -0.451 0.966
C6 -0.221 -1.169 0.608
C7 -0.134 -1.607 -0.806
C8 0.072 -3.013 -1.142
O9 1.158 -2.083 -1.208
H10 1.436 2.183 -1.194
H11 1.839 0.551 -0.640
H12 1.874 1.913 0.504
H13 -0.354 2.943 1.139
H14 -0.703 3.151 -0.589
H15 -1.813 2.216 0.423
H16 0.234 0.541 1.916
H17 -1.722 -0.668 1.920
H18 0.200 -1.858 1.330
H19 -0.622 -0.956 -1.518
H20 0.148 -3.742 -0.344
H21 -0.264 -3.389 -2.100

COC[C@H]1CC[C@H]1[C@@H]1CO1:

Relaxed:
atom x y z
C1 0.252 1.188 2.739
O2 -0.054 0.325 1.670
C3 1.120 -0.162 1.048
C4 0.763 -1.085 -0.092
C5 -0.355 -2.108 0.229
C6 -1.356 -1.226 -0.550
C7 -0.159 -0.486 -1.192
C8 -0.241 0.997 -1.335
C9 -0.405 1.631 -2.643
O10 0.870 1.624 -1.997
H11 -0.690 1.524 3.166
H12 0.824 2.056 2.398
H13 0.831 0.669 3.510
H14 1.724 -0.707 1.785
H15 1.721 0.679 0.677
H16 1.692 -1.508 -0.472
H17 -0.569 -2.277 1.282
H18 -0.180 -3.064 -0.261
H19 -1.906 -0.569 0.122
H20 -2.049 -1.725 -1.225
H21 0.099 -0.922 -2.159
H22 -0.587 1.537 -0.461
H23 -0.471 1.004 -3.525
H24 -0.874 2.604 -2.714

182.6 kcal/mol higher:
atom x y z
C1 0.377 1.201 2.688
O2 -0.027 0.389 1.711
C3 1.062 -0.187 1.186
C4 0.771 -1.212 -0.146
C5 -0.434 -2.090 0.031
C6 -1.535 -1.245 -0.417
C7 0.020 -0.482 -1.191
C8 -0.331 1.028 -1.314
C9 -0.378 1.597 -2.631
O10 0.891 1.524 -2.002
H11 -0.673 1.614 3.259
H12 0.981 2.150 2.448
H13 0.886 0.455 3.476
H14 1.686 -0.762 1.619
H15 1.669 0.542 0.652
H16 1.602 -1.591 -0.544
H17 -0.611 -2.393 1.466
H18 -0.037 -3.099 -0.253
H19 -1.920 -0.487 0.206
H20 -2.157 -1.782 -1.313
H21 0.114 -0.828 -2.101
H22 -0.613 1.405 -0.596
H23 -0.490 0.863 -3.595
H24 -0.750 2.578 -2.679

C=C(C)CC(=O)C(=O)CN:

Relaxed:
atom x y z
C1 -0.341 1.773 1.559
C2 -0.953 0.589 1.483
C3 -2.435 0.438 1.330
C4 -0.158 -0.699 1.492
C5 -0.005 -1.136 0.058
O6 -0.768 -1.884 -0.511
C7 1.171 -0.533 -0.727
O8 2.102 -0.033 -0.137
C9 1.096 -0.633 -2.235
N10 2.219 -0.066 -2.946
H11 0.733 1.843 1.657
H12 -0.908 2.693 1.526
H13 -2.923 1.404 1.234
H14 -2.854 -0.080 2.195
H15 -2.674 -0.168 0.454
H16 0.824 -0.536 1.928
H17 -0.692 -1.481 2.030
H18 0.168 -0.149 -2.549
H19 0.970 -1.683 -2.497
H20 2.357 0.894 -2.658
H21 3.068 -0.551 -2.684

70.5 kcal/mol higher:
atom x y z
C1 -0.353 1.720 1.640
C2 -0.908 0.563 1.492
C3 -2.615 0.416 1.315
C4 -0.177 -0.709 1.540
C5 0.017 -1.072 0.051
O6 -0.804 -1.824 -0.425
C7 1.264 -0.612 -0.670
O8 2.138 -0.064 -0.131
C9 1.075 -0.594 -2.287
N10 2.133 -0.001 -2.959
H11 0.737 1.889 1.642
H12 -0.926 2.672 1.428
H13 -2.897 1.316 1.341
H14 -2.860 -0.097 2.260
H15 -2.692 -0.230 0.482
H16 0.811 -0.551 1.872
H17 -0.649 -1.427 1.980
H18 0.069 -0.003 -2.691
H19 1.026 -1.554 -2.429
H20 2.283 0.950 -2.618
H21 3.058 -0.547 -2.755

CC#CC[C@H](O)[C@H](O)C(F)F:

Relaxed:
atom x y z
C1 -4.063 -1.065 0.678
C2 -2.818 -0.327 0.481
C3 -1.812 0.317 0.305
C4 -0.539 1.008 0.107
C5 0.570 -0.004 -0.167
O6 0.678 -0.952 0.879
C7 1.924 0.673 -0.248
O8 1.872 1.616 -1.291
C9 3.027 -0.339 -0.478
F10 2.825 -1.026 -1.626
F11 4.203 0.343 -0.629
H12 -3.977 -1.755 1.515
H13 -4.883 -0.381 0.886
H14 -4.315 -1.639 -0.212
H15 -0.285 1.579 1.002
H16 -0.604 1.704 -0.728
H17 0.373 -0.501 -1.120
H18 -0.206 -1.298 1.039
H19 2.134 1.151 0.717
H20 2.762 1.938 -1.448
H21 3.136 -1.045 0.340

211.7 kcal/mol higher:
atom x y z
C1 -4.128 -1.090 0.603
C2 -2.838 -0.381 0.310
C3 -1.923 0.023 0.452
C4 -0.659 0.956 -0.146
C5 0.598 0.107 -0.262
O6 0.775 -0.886 0.698
C7 1.805 0.819 -0.234
O8 1.870 1.574 -1.251
C9 2.960 -0.427 -0.415
F10 2.739 -0.966 -1.678
F11 4.350 0.378 -0.670
H12 -3.933 -1.798 1.362
H13 -4.997 -0.609 0.798
H14 -4.494 -1.652 -0.237
H15 -0.139 1.686 0.884
H16 -0.603 1.704 -0.856
H17 0.422 -0.416 -1.171
H18 -0.150 -1.256 0.972
H19 2.003 1.281 0.793
H20 2.543 1.902 -1.498
H21 3.082 -1.142 0.297

C=C/C=C(\CC(=O)O)C(=O)c1ccco1:

244.9 kcal/mol higher:
atom x y z
C1 2.412 -2.581 0.070
C2 1.244 -2.300 -0.467
C3 0.746 -0.842 -0.230
C4 -0.437 -0.353 -0.689
C5 -1.117 -1.090 -1.867
C6 -2.013 -2.010 -1.327
O7 -1.990 -3.272 -1.692
O8 -3.112 -1.588 -0.428
C9 -0.963 0.965 0.096
O10 -2.135 1.032 -0.084
C11 -0.179 1.849 0.717
C12 -0.705 2.904 1.448
C13 0.364 3.641 1.809
C14 1.646 3.083 1.069
O15 1.237 1.976 0.508
H16 3.103 -2.180 0.783
H17 2.953 -3.778 -0.194
H18 1.033 -2.822 -1.103
H19 1.299 -0.425 0.607
H20 -1.725 -0.217 -2.293
H21 -0.602 -1.498 -2.374
H22 -2.996 -0.684 -0.403
H23 -1.679 3.187 1.656
H24 0.809 4.250 2.399
H25 2.523 3.066 1.027

Relaxed:
atom x y z
C1 2.445 -2.710 0.137
C2 1.350 -2.220 -0.461
C3 0.785 -0.942 -0.078
C4 -0.318 -0.388 -0.626
C5 -1.094 -1.034 -1.748
C6 -2.076 -2.080 -1.239
O7 -1.955 -3.254 -1.468
O8 -3.085 -1.602 -0.505
C9 -0.942 0.814 -0.040
O10 -2.162 0.968 -0.122
C11 -0.169 1.846 0.650
C12 -0.612 2.890 1.409
C13 0.544 3.616 1.805
C14 1.601 2.964 1.252
O15 1.192 1.885 0.548
H16 2.945 -2.159 0.923
H17 2.856 -3.669 -0.141
H18 0.851 -2.800 -1.225
H19 1.282 -0.426 0.733
H20 -1.652 -0.267 -2.284
H21 -0.423 -1.528 -2.443
H22 -2.970 -0.639 -0.394
H23 -1.643 3.094 1.640
H24 0.589 4.501 2.414
H25 2.661 3.141 1.262

CO/C=C\CP(C)C:

35.9 kcal/mol higher:
atom x y z
C1 0.269 -3.153 0.032
O2 0.411 -1.831 0.610
C3 1.223 -1.126 -0.033
C4 1.272 0.186 0.299
C5 0.524 0.891 1.240
P6 -1.069 1.857 0.731
C7 -1.714 0.522 -0.278
C8 -0.250 2.775 -0.724
H9 -0.373 -3.807 0.659
H10 -0.303 -3.089 -0.904
H11 1.149 -3.643 -0.039
H12 1.861 -1.581 -0.833
H13 2.042 0.790 -0.270
H14 1.039 1.643 1.837
H15 0.104 0.153 2.049
H16 -2.168 -0.290 0.285
H17 -2.601 0.944 -0.851
H18 -1.128 0.031 -0.898
H19 -1.027 3.248 -1.310
H20 0.223 2.114 -1.463
H21 0.413 3.525 -0.391

Relaxed:
atom x y z
C1 0.233 -3.186 0.059
O2 0.392 -1.914 0.659
C3 1.241 -1.088 -0.014
C4 1.331 0.211 0.274
C5 0.498 0.903 1.300
P6 -1.001 1.806 0.668
C7 -1.809 0.476 -0.302
C8 -0.257 2.756 -0.718
H9 -0.388 -3.773 0.727
H10 -0.259 -3.099 -0.912
H11 1.197 -3.681 -0.067
H12 1.855 -1.558 -0.774
H13 2.050 0.785 -0.292
H14 1.089 1.645 1.839
H15 0.130 0.189 2.039
H16 -2.224 -0.272 0.373
H17 -2.627 0.912 -0.875
H18 -1.112 -0.011 -0.985
H19 -1.049 3.284 -1.249
H20 0.271 2.113 -1.424
H21 0.436 3.501 -0.327